# Calculated conformers (isolated molecules, atoms numbered as in the SMILES, hydrogens last, from a machine-learned potential, ±0.4 kJ/mol)

## O=C(O)c1cc(NC[C@@H]2CC[C@@H]3CCNC[C@H]32)c[nH]1

conformer: shape | ΔE (kJ/mol)
1: O1-C2-O3-H20 0°; O1-C2-C4-C5 -180°; C5-C6-N7-C8 -169°; C6-N7-C8-C9 178°; N7-C8-C9-C10 -64°; C11 on C12 equatorial; C9 on C17 equatorial | 0.00
2: O1-C2-O3-H20 0°; O1-C2-C4-C5 -180°; C5-C6-N7-C8 158°; C6-N7-C8-C9 -65°; N7-C8-C9-C10 -63°; C11 on C12 equatorial; C9 on C17 equatorial | 1.24
3: O1-C2-O3-H20 0°; O1-C2-C4-C5 0°; C5-C6-N7-C8 -167°; C6-N7-C8-C9 175°; N7-C8-C9-C10 -176°; C11 on C12 equatorial; C9 on C17 equatorial | 5.16
4: O1-C2-O3-H20 0°; O1-C2-C4-C5 180°; C5-C6-N7-C8 -18°; C6-N7-C8-C9 -176°; N7-C8-C9-C10 64°; C11 on C12 equatorial; C9 on C17 equatorial | 5.60
5: O1-C2-O3-H20 0°; O1-C2-C4-C5 0°; C5-C6-N7-C8 16°; C6-N7-C8-C9 177°; N7-C8-C9-C10 -64°; C11 on C12 equatorial; C9 on C17 equatorial | 7.60

## O=C(O)c1cc(NC[C@@H]2CC[C@H]3CCNC[C@@H]32)c[nH]1

1: O1-C2-O3-H20 0°; O1-C2-C4-C5 -179°; C5-C6-N7-C8 18°; C6-N7-C8-C9 174°; N7-C8-C9-C10 -66°; C11 on C12 equatorial; C9 on C17 equatorial | 0.00
2: O1-C2-O3-H20 0°; O1-C2-C4-C5 -179°; C5-C6-N7-C8 161°; C6-N7-C8-C9 -67°; N7-C8-C9-C10 -65°; C11 on C12 equatorial; C9 on C17 equatorial | 2.23
3: O1-C2-O3-H20 0°; O1-C2-C4-C5 180°; C5-C6-N7-C8 29°; C6-N7-C8-C9 61°; N7-C8-C9-C10 -168°; C11 on C12 equatorial; C9 on C17 equatorial | 2.43
4: O1-C2-O3-H20 0°; O1-C2-C4-C5 1°; C5-C6-N7-C8 -167°; C6-N7-C8-C9 175°; N7-C8-C9-C10 -65°; C11 on C12 equatorial; C9 on C17 equatorial | 2.57
5: O1-C2-O3-H20 0°; O1-C2-C4-C5 180°; C5-C6-N7-C8 -21°; C6-N7-C8-C9 180°; N7-C8-C9-C10 59°; C11 on C12 equatorial; C9 on C17 equatorial | 3.77

## N#C/C=C\[C@@H](C=O)OC(F)(F)F

1: C3-C4-C5-C6 106°; C4-C5-C6-O7 -27°; C4-C5-O8-C9 93°; C5-O8-C9-F10 -178° | 0.00
2: C3-C4-C5-C6 86°; C4-C5-C6-O7 115°; C4-C5-O8-C9 146°; C5-O8-C9-F10 174° | 2.44
3: C3-C4-C5-C6 -143°; C4-C5-C6-O7 -45°; C4-C5-O8-C9 135°; C5-O8-C9-F10 -61° | 4.51

16
N#C/C=C\[C@@H](C=O)OC(F)(F)F conformer 1, 0.00 kJ/mol
N -0.2195 -2.2681 2.4338
C -0.2699 -1.1210 2.2810
C -0.3258 0.2939 2.0770
C -0.3600 0.8323 0.8556
C -0.3894 0.0334 -0.4030
C -1.7683 0.0454 -1.0591
O -2.7837 0.2050 -0.4401
O 0.4955 0.5834 -1.3898
C 1.7376 0.0619 -1.4130
F 2.4267 0.6980 -2.3371
F 2.3639 0.1908 -0.2431
F 1.7276 -1.2396 -1.7066
H -0.3430 0.9124 2.9617
H -0.4060 1.9069 0.7448
H -0.1365 -1.0141 -0.2141
H -1.7492 -0.1205 -2.1480

16
N#C/C=C\[C@@H](C=O)OC(F)(F)F conformer 2, 2.44 kJ/mol
N -2.4359 1.4051 1.9877
C -1.4589 1.7610 1.4768
C -0.2547 2.1688 0.8215
C 0.4542 1.3204 0.0697
C 0.0475 -0.0925 -0.2057
C -0.8960 -0.1053 -1.4125
O -0.6294 -0.6259 -2.4578
O 1.2300 -0.8316 -0.4753
C 1.2145 -2.1101 -0.0534
F 2.3090 -2.6964 -0.4857
F 1.1876 -2.1892 1.2819
F 0.1529 -2.7822 -0.4960
H 0.0579 3.1928 0.9583
H 1.3565 1.6556 -0.4230
H -0.4928 -0.5047 0.6507
H -1.8425 0.4341 -1.2371

16
N#C/C=C\[C@@H](C=O)OC(F)(F)F conformer 3, 4.51 kJ/mol
N -0.1160 1.6297 2.7787
C 0.2870 0.6338 2.3465
C 0.8466 -0.6066 1.9039
C 0.8309 -1.0787 0.6541
C 0.2031 -0.4454 -0.5454
C -0.4044 -1.5087 -1.4607
O 0.1797 -2.5212 -1.7372
O -0.8177 0.4704 -0.1612
C -0.8087 1.6521 -0.8072
F 0.3232 2.3258 -0.6104
F -1.8187 2.3669 -0.3735
F -0.9315 1.4890 -2.1335
H 1.3377 -1.1840 2.6739
H 1.3179 -2.0220 0.4477
H 0.9774 0.0655 -1.1266
H -1.4063 -1.2666 -1.8491

## COC[C@@](O)(C#N)CF

1: C1-O2-C3-C4 -178°; O2-C3-C4-O5 53°; C3-C4-O5-H15 -36°; C3-C4-C8-F9 -59°; hydrogen bond O5-H···O2 2.12 Å | 0.00
2: C1-O2-C3-C4 178°; O2-C3-C4-O5 -53°; C3-C4-O5-H15 41°; C3-C4-C8-F9 52°; hydrogen bond O5-H···O2 2.16 Å | 0.07
3: C1-O2-C3-C4 176°; O2-C3-C4-O5 179°; C3-C4-O5-H15 -77°; C3-C4-C8-F9 66° | 3.98
4: C1-O2-C3-C4 -94°; O2-C3-C4-O5 67°; C3-C4-O5-H15 -170°; C3-C4-C8-F9 174° | 4.00
5: C1-O2-C3-C4 -174°; O2-C3-C4-O5 72°; C3-C4-O5-H15 -170°; C3-C4-C8-F9 177° | 4.86

17
COC[C@@](O)(C#N)CF conformer 1, 0.00 kJ/mol
C -0.5422 1.7567 -1.7541
O -0.6724 0.9036 -0.6327
C 0.3238 -0.0912 -0.6100
C 0.0240 -0.9462 0.6178
O -1.3151 -1.3867 0.6008
C 0.8989 -2.1313 0.5883
N 1.6130 -3.0390 0.5558
C 0.2504 -0.1633 1.9100
F 1.5576 0.2757 1.9726
H -0.6239 1.1901 -2.6847
H -1.3462 2.4831 -1.6994
H 0.4188 2.2749 -1.7341
H 0.2712 -0.7143 -1.5080
H 1.3231 0.3441 -0.5286
H -1.8221 -0.6561 0.2271
H 0.0497 -0.8022 2.7667
H -0.4087 0.7022 1.9128

17
COC[C@@](O)(C#N)CF conformer 2, 0.07 kJ/mol
C 2.3344 1.2380 -0.0992
O 1.4115 0.1892 -0.3151
C 0.1366 0.4949 0.1928
C -0.7514 -0.6933 -0.1560
O -0.6819 -0.9692 -1.5292
C -0.3262 -1.8737 0.6403
N -0.0303 -2.7846 1.2879
C -2.2076 -0.4290 0.1981
F -2.6177 0.7603 -0.3613
H 2.4767 1.4134 0.9696
H 1.9916 2.1620 -0.5714
H 3.2763 0.9314 -0.5421
H 0.1666 0.6447 1.2772
H -0.2724 1.3872 -0.2877
H 0.2440 -0.8758 -1.7812
H -2.8228 -1.2324 -0.2018
H -2.3275 -0.3631 1.2789

17
COC[C@@](O)(C#N)CF conformer 3, 3.98 kJ/mol
C -2.0917 1.1145 0.9725
O -0.7928 0.9196 0.4521
C -0.6268 -0.3756 -0.0543
C 0.7594 -0.4753 -0.6884
O 0.9533 -1.7788 -1.1926
C 0.8610 0.4581 -1.8234
N 0.9524 1.2099 -2.6956
C 1.8539 -0.1207 0.3102
F 1.8335 -1.0975 1.2973
H -2.2996 0.4044 1.7773
H -2.8459 0.9976 0.1906
H -2.1317 2.1254 1.3646
H -0.6898 -1.1243 0.7437
H -1.3749 -0.6121 -0.8168
H 1.1471 -2.3410 -0.4356
H 2.8282 -0.1489 -0.1720
H 1.6641 0.8446 0.7703

17
COC[C@@](O)(C#N)CF conformer 4, 4.00 kJ/mol
C 1.9556 -1.1800 -0.7695
O 0.7318 -1.4264 -0.0907
C -0.3647 -0.7411 -0.6276
C -0.6223 0.5917 0.0848
O 0.4511 1.4587 -0.1940
C -1.8894 1.1484 -0.4477
N -2.8819 1.5561 -0.8782
C -0.7474 0.3750 1.5840
F -0.8474 1.6175 2.1907
H 2.2589 -0.1386 -0.6795
H 2.6977 -1.8235 -0.3072
H 1.8627 -1.4410 -1.8261
H -0.2334 -0.5360 -1.6932
H -1.2467 -1.3707 -0.5023
H 0.3623 2.2280 0.3780
H 0.1499 -0.1167 1.9480
H -1.6369 -0.2014 1.8303

## C=CO[C@@H](/C=C/OC)c1ccc(F)cc1

1: C1-C2-O3-C4 2°; C2-O3-C4-C5 165°; O3-C4-C5-C6 -1°; C5-C6-O7-C8 1°; O3-C4-C9-C10 141° | 0.00
2: C1-C2-O3-C4 -8°; C2-O3-C4-C5 82°; O3-C4-C5-C6 6°; C5-C6-O7-C8 0°; O3-C4-C9-C10 109° | 2.56
3: C1-C2-O3-C4 176°; C2-O3-C4-C5 172°; O3-C4-C5-C6 -1°; C5-C6-O7-C8 0°; O3-C4-C9-C10 129° | 4.39
4: C1-C2-O3-C4 4°; C2-O3-C4-C5 162°; O3-C4-C5-C6 123°; C5-C6-O7-C8 172°; O3-C4-C9-C10 -36° | 4.75
5: C1-C2-O3-C4 2°; C2-O3-C4-C5 165°; O3-C4-C5-C6 -116°; C5-C6-O7-C8 166°; O3-C4-C9-C10 -33° | 6.95

## C=CO[C@@H](/C=C\OC)c1ccc(F)cc1

1: C1-C2-O3-C4 1°; C2-O3-C4-C5 77°; O3-C4-C5-C6 -128°; C5-C6-O7-C8 175°; O3-C4-C9-C10 -5° | 0.00
2: C1-C2-O3-C4 2°; C2-O3-C4-C5 76°; O3-C4-C5-C6 -127°; C5-C6-O7-C8 179°; O3-C4-C9-C10 -28° | 0.41
3: C1-C2-O3-C4 4°; C2-O3-C4-C5 163°; O3-C4-C5-C6 -140°; C5-C6-O7-C8 161°; O3-C4-C9-C10 158° | 0.72
4: C1-C2-O3-C4 4°; C2-O3-C4-C5 164°; O3-C4-C5-C6 -143°; C5-C6-O7-C8 165°; O3-C4-C9-C10 157° | 0.80
5: C1-C2-O3-C4 -176°; C2-O3-C4-C5 68°; O3-C4-C5-C6 -125°; C5-C6-O7-C8 175°; O3-C4-C9-C10 157° | 6.71